Distorted molecules, calculated positions (pm) and forces (nN, ±0.014). Atoms in the order of the SMILES, hydrogens last

# O=C(C(=O)C(F)(F)F)c1ccc([N+](=O)[O-])cc1

Energy above the relaxed shape: 275 zJ

O1: at (89.0, -183.6, -189.3); force (-1.690, 6.659, 4.002)
C2: at (54.2, -65.3, -144.0); force (1.486, -8.120, -4.880)
C3: at (43.2, 26.0, -261.7); force (1.122, 7.502, 0.683)
O4: at (75.1, 147.7, -259.5); force (-1.083, -5.270, 0.346)
C5: at (-5.8, -26.4, -395.5); force (2.386, -5.875, -0.703)
F6: at (-38.0, 64.4, -476.8); force (-2.567, 4.011, -1.543)
F7: at (93.6, -92.2, -463.5); force (-0.364, -0.235, 1.806)
F8: at (-106.6, -114.4, -378.1); force (0.368, 1.064, -0.033)
C9: at (24.3, -32.9, -4.9); force (1.105, -1.075, -2.475)
C10: at (56.6, -128.8, 89.4); force (-3.754, 9.185, 4.035)
C11: at (33.4, -87.0, 222.6); force (0.810, -3.048, -0.873)
C12: at (-26.6, 32.6, 253.6); force (-0.251, 0.055, -3.781)
N13: at (-53.8, 56.6, 388.9); force (-3.227, 6.712, 7.752)
O14: at (-23.6, -21.4, 478.6); force (0.432, -0.861, -2.147)
O15: at (-110.9, 170.9, 426.8); force (2.476, -4.863, -3.916)
C16: at (-64.4, 123.5, 150.0); force (0.581, -0.154, 5.261)
C17: at (-31.9, 90.0, 23.7); force (-1.935, 2.756, -2.983)
H18: at (101.3, -211.7, 62.5); force (3.247, -6.650, -1.703)
H19: at (60.5, -156.1, 300.8); force (-0.089, 0.210, 0.462)
H20: at (-105.8, 217.8, 183.7); force (-0.269, -0.131, -0.655)
H21: at (-63.3, 163.5, -56.3); force (1.218, -1.877, 1.344)

# N#CC/C=C/C=C/[SiH3]

Energy above the relaxed shape: 84 zJ

N1: at (30.3, -184.9, 363.0); force (-0.013, -0.096, 0.024)
C2: at (41.2, -73.5, 334.3); force (0.017, 0.126, -0.030)
C3: at (54.7, 66.7, 295.2); force (-0.037, -0.034, 0.015)
C4: at (36.1, 89.3, 147.8); force (0.006, 0.004, -0.015)
C5: at (8.4, -5.9, 57.9); force (0.022, 0.004, -0.038)
C6: at (-9.1, 21.9, -83.7); force (-0.007, 0.045, 0.011)
C7: at (-37.2, -72.3, -175.6); force (-0.120, -0.114, -0.097)
Si8: at (-60.0, -33.7, -355.3); force (-3.774, -1.077, -1.142)
H9: at (-18.2, 125.0, 351.8); force (0.012, -0.004, -0.012)
H10: at (153.2, 101.5, 326.7); force (0.019, 0.009, -0.004)
H11: at (46.6, 192.2, 115.4); force (-0.007, 0.001, 0.006)
H12: at (-2.0, -109.0, 89.9); force (-0.003, -0.020, -0.001)
H13: at (1.5, 125.6, -114.2); force (-0.016, 0.026, 0.001)
H14: at (-46.7, -174.8, -140.5); force (-0.008, 0.028, -0.034)
H15: at (-41.5, 111.5, -374.5); force (-0.117, -0.063, -0.035)
H16: at (38.0, -107.1, -437.8); force (-0.163, -0.029, -0.029)
H17: at (-222.3, -80.0, -409.3); force (4.193, 1.192, 1.379)